# Computed conformers (isolated molecules, atoms numbered as in the SMILES, hydrogens last, ±0.4 kJ/mol)

## CC(=O)C[C@H]1CC[C@@H]1[C@@H]1CO1

conformer	shape	energy above the lowest (kJ/mol)
1	C1-C2-C4-C5 -82°; C2-C4-C5-C6 -168°; C7-C8-C9-C10 25°	0.0
2	C1-C2-C4-C5 180°; C2-C4-C5-C6 70°; C7-C8-C9-C10 28°	3.2
3	C1-C2-C4-C5 -80°; C2-C4-C5-C6 -170°; C7-C8-C9-C10 154°	4.0
4	C1-C2-C4-C5 -176°; C2-C4-C5-C6 71°; C7-C8-C9-C10 -81°	4.2
5	C1-C2-C4-C5 -180°; C2-C4-C5-C6 -171°; C7-C8-C9-C10 40°	4.6

## C#CCO/C=C/c1ccco1

conformer	shape	energy above the lowest (kJ/mol)
1	C2-C3-O4-C5 -73°; C3-O4-C5-C6 3°; C5-C6-C7-C8 -179°	0.0
2	C2-C3-O4-C5 180°; C3-O4-C5-C6 0°; C5-C6-C7-C8 180°	1.7
3	C2-C3-O4-C5 66°; C3-O4-C5-C6 175°; C5-C6-C7-C8 180°	4.7
4	C2-C3-O4-C5 -73°; C3-O4-C5-C6 3°; C5-C6-C7-C8 -5°	6.3
5	C2-C3-O4-C5 -180°; C3-O4-C5-C6 0°; C5-C6-C7-C8 0°	7.5

## C=C(F)/C=C\CC

conformer	shape	energy above the lowest (kJ/mol)
1	C1-C2-C4-C5 -175°; C4-C5-C6-C7 -100°	0.0
2	C1-C2-C4-C5 -175°; C4-C5-C6-C7 -94°	0.0
3	C1-C2-C4-C5 37°; C4-C5-C6-C7 141°	3.8
4	C1-C2-C4-C5 38°; C4-C5-C6-C7 -105°	4.1